Conformers (computed, gas phase, atoms numbered as in the SMILES, hydrogens last, ±0.4 kJ/mol):

COc1cc([Si](C)(C)[C@@H](C=O)OC)c(C)cn1:

conformer: shape | energy above the lowest (kJ/mol)
- 1: C1-O2-C3-C4 179°; C4-C5-Si6-C7 9°; C5-Si6-C9-C10 58°; Si6-C9-C10-O11 107°; Si6-C9-O12-C13 172° | 0.00
- 2: C1-O2-C3-C4 -179°; C4-C5-Si6-C7 -148°; C5-Si6-C9-C10 53°; Si6-C9-C10-O11 107°; Si6-C9-O12-C13 171° | 0.05
- 3: C1-O2-C3-C4 -180°; C4-C5-Si6-C7 20°; C5-Si6-C9-C10 170°; Si6-C9-C10-O11 109°; Si6-C9-O12-C13 168° | 0.71
- 4: C1-O2-C3-C4 180°; C4-C5-Si6-C7 -6°; C5-Si6-C9-C10 52°; Si6-C9-C10-O11 107°; Si6-C9-O12-C13 172° | 0.71
- 5: C1-O2-C3-C4 180°; C4-C5-Si6-C7 102°; C5-Si6-C9-C10 -62°; Si6-C9-C10-O11 116°; Si6-C9-O12-C13 166° | 3.40

C#CC[C@@H]1C(=O)NC(=O)[C@@H]1Cl:

- 1: C2-C3-C4-C5 -175° | 0.00
- 2: C2-C3-C4-C5 57° | 2.88
- 3: C2-C3-C4-C5 -79° | 9.96
- 4: C2-C3-C4-C5 -66° | 12.54

CS[C@@H]1CC[C@@H](P(C)C)C1=O:

- 1: C1-S2-C3-C4 179°; C5-C6-P7-C8 -176° | 0.00
- 2: C1-S2-C3-C4 -170°; C5-C6-P7-C8 -176° | 8.46
- 3: C1-S2-C3-C4 -169°; C5-C6-P7-C8 -64° | 8.56
- 4: C1-S2-C3-C4 179°; C5-C6-P7-C8 -56° | 9.83
- 5: C1-S2-C3-C4 70°; C5-C6-P7-C8 82° | 10.06

CS[C@@H]1CC[C@H](P(C)C)C1=O:

- 1: C1-S2-C3-C4 179°; C5-C6-P7-C8 171° | 0.00
- 2: C1-S2-C3-C4 177°; C5-C6-P7-C8 164° | 2.21
- 3: C1-S2-C3-C4 -167°; C5-C6-P7-C8 177° | 6.30
- 4: C1-S2-C3-C4 177°; C5-C6-P7-C8 -61° | 6.61
- 5: C1-S2-C3-C4 -169°; C5-C6-P7-C8 81° | 7.50

COCC[C@@H](Cl)C1CC1:

- 1: C1-O2-C3-C4 -178°; O2-C3-C4-C5 60°; C3-C4-C5-Cl6 64°; C4-C5-C7-C8 87° | 0.00
- 2: C1-O2-C3-C4 180°; O2-C3-C4-C5 -58°; C3-C4-C5-Cl6 177°; C4-C5-C7-C8 160° | 1.49
- 3: C1-O2-C3-C4 -179°; O2-C3-C4-C5 61°; C3-C4-C5-Cl6 65°; C4-C5-C7-C8 -81° | 4.63
- 4: C1-O2-C3-C4 -72°; O2-C3-C4-C5 -54°; C3-C4-C5-Cl6 175°; C4-C5-C7-C8 160° | 6.41
- 5: C1-O2-C3-C4 79°; O2-C3-C4-C5 58°; C3-C4-C5-Cl6 66°; C4-C5-C7-C8 88° | 7.05

C[Si](C)(C)[C@@H]1CC[C@@H](O)c2ccc([C@@H](O)c3ncccn3)cc21:

- 1: C1-Si2-C5-C6 -155°; C7-C8-O9-H39 156°; C12-C13-C14-O15 151°; C13-C14-O15-H43 103°; C13-C14-C16-N17 -103°; hydrogen bond O15-H···N17 2.02 Å | 0.00
- 2: C1-Si2-C5-C6 -32°; C7-C8-O9-H39 155°; C12-C13-C14-O15 138°; C13-C14-O15-H43 105°; C13-C14-C16-N17 -104°; hydrogen bond O15-H···N17 2.01 Å | 0.13
- 3: C1-Si2-C5-C6 -158°; C7-C8-O9-H39 155°; C12-C13-C14-O15 160°; C13-C14-O15-H43 100°; C13-C14-C16-N17 79°; hydrogen bond O15-H···N21 2.03 Å | 0.38
- 4: C1-Si2-C5-C6 87°; C7-C8-O9-H39 93°; C12-C13-C14-O15 158°; C13-C14-O15-H43 104°; C13-C14-C16-N17 76°; hydrogen bond O15-H···N21 2.01 Å | 1.24
- 5: C1-Si2-C5-C6 87°; C7-C8-O9-H39 89°; C12-C13-C14-O15 -30°; C13-C14-O15-H43 110°; C13-C14-C16-N17 70°; hydrogen bond O15-H···N21 1.99 Å | 3.48